# Isomers of C12H19NO3 (computed, isolated molecules, 298.15 K, ±1.1 kJ/mol)

isomer: relative enthalpy (kJ/mol)
- COc1ccc([C@@H](O)[C@@H](O)CN(C)C)cc1: 0
- COc1ccc([C@@H](O)[C@H](O)CN(C)C)cc1: 2